# Isomers (calculated, isolated molecules, 298.15 K)

## C10H11NO2 (±2 kJ/mol)

isomer                         relative enthalpy (kJ/mol)
NC(=O)[C@@H](C=O)Cc1ccccc1     0
C=C[C@@H](Cc1ccncc1)C(=O)O     47
C=CC[C@@H](C(=O)O)c1ccncc1     50
Nc1ccc(CC(C=O)C=O)cc1          84
O=C[C@@H](C[C@H]1CO1)c1ccncc1  197

## C7H12O3 (±0.8 kJ/mol)

isomer                 relative enthalpy (kJ/mol)
C=C[C@@H](OC)O/C=C/CO  0
C=C[C@@H](OC)O/C=C\CO  3